Computed geometry (gas phase, Å, at the energy minimum)

21
C5H10F2O3S
H 3.5255 0.2158 -0.5745
C -0.9034 -0.5289 1.6339
S 1.2509 -0.4882 -0.6860
H -2.8811 0.9785 0.5978
C 1.3958 -0.2989 1.1391
C -1.9842 0.7619 0.0111
O 0.2612 0.2531 1.7310
F -3.3418 -0.1891 -1.6556
H 1.6274 -1.2948 1.5358
F -2.8263 1.9297 -1.8073
O -1.4560 -0.5078 0.3579
C 3.0230 -0.6910 -0.9060
H 3.3645 -1.5618 -0.3472
H 2.2147 0.3935 1.3260
H -1.5031 0.4581 -2.0835
H -1.2386 1.5440 0.1481
O 0.8986 0.8462 -1.2287
H 3.1942 -0.8465 -1.9677
C -2.3469 0.7105 -1.4470
H -0.6852 -1.5756 1.8522
H -1.5895 -0.1090 2.3706
SMILES: C[S@](=O)COCOCC(F)F